## Bonds broken and formed, calculated (gas phase, 298.15 K, bond dissociation enthalpies in kJ/mol, ±2 kJ/mol)

CCN(C=O)CC=O + S (hydrogen sulfide) -> CCN(C=O)CS + C=O (formaldehyde)
Broken: C-C in CCN(C=O)CC=O 314.5, S-H in S (hydrogen sulfide) 380.5
Formed: C-S in CCN(C=O)CS 286.0, C-H in C=O (formaldehyde) 368.5
ΔH = 695.0 - 654.5 = 40.5 kJ/mol